**Reaction energies, calculated (isolated molecules, 298.15 K, ±0.5 to 1.1 kcal/mol)**

reaction                                                                                                                 type                                                ΔH (kcal/mol)
CC(=O)OC(C[Si](C)(C)C)P(C)C + methane, C ⇌ CC(=O)OC(C)P(C)C + C[Si](C)(C)C                                               exchange of groups with methane                     1.4
CC(=O)OC(C[Si](C)(C)C)P(C)C + chlorine, ClCl ⇌ CC(=O)OC(C(Cl)[Si](C)(C)C)P(C)C + hydrogen chloride, Cl                   chlorination of a saturated carbon                  -27.8
CC(=O)OC(C[Si](C)(C)C)P(C)C + water, O ⇌ acetic acid, CC(=O)O + CP(C)C(O)C[Si](C)(C)C                                    hydrolysis of the C(=O)-O bond                      4.7
CC(=O)OC(C[Si](C)(C)C)P(C)C + chlorine, ClCl ⇌ CC(=O)OC(C[Si](C)(C)CCl)P(C)C + hydrogen chloride, Cl                     chlorination of a saturated carbon                  -25.4
O=S(=O)(c1ccc2cnncc2c1)c1cncnn1 + nitric acid, O[N+](=O)[O-] ⇌ O=[N+]([O-])c1ncnnc1S(=O)(=O)c1ccc2cnncc2c1 + water, O    nitration of the aromatic ring with nitric acid     -18.2
O=S(=O)(c1ccc2cnncc2c1)c1cncnn1 + nitric acid, O[N+](=O)[O-] ⇌ O=[N+]([O-])c1ncc(S(=O)(=O)c2ccc3cnncc3c2)nn1 + water, O  nitration of the aromatic ring with nitric acid     -19.6
O=S(=O)(c1ccc2cnncc2c1)c1cncnn1 + chlorine, ClCl ⇌ O=S(=O)(c1cncnn1)c1cc2cnncc2cc1Cl + hydrogen chloride, Cl             chlorination of the aromatic ring                   -25.2
O=S(=O)(c1ccc2cnncc2c1)c1cncnn1 + chlorine, ClCl ⇌ O=S(=O)(c1cncnn1)c1ccc2cnncc2c1Cl + hydrogen chloride, Cl             chlorination of the aromatic ring                   -24.6
C=C(O)CCOC + hydrogen bromide, Br ⇌ COCCC(O)CBr                                                                          addition of hydrogen bromide to the C=C bond        -12.1
C=C(O)CCOC + chlorine, ClCl ⇌ C=C(O)CC(Cl)OC + hydrogen chloride, Cl                                                     chlorination of a saturated carbon                  -33.6
C=C(O)CCOC + 1,3-butadiene, C=CC=C ⇌ COCCC1(O)CC=CCC1                                                                    Diels-Alder reaction with 1,3-butadiene             -37.4
C=C(O)CCOC + hydrogen bromide, Br ⇌ COCCC(C)(O)Br                                                                        addition of hydrogen bromide to the C=C bond        -19.8
FCPc1ccco1 + chlorine, ClCl ⇌ FCPc1ccc(Cl)o1 + hydrogen chloride, Cl                                                     chlorination of the aromatic ring                   -26.6
FCPc1ccco1 + nitric acid, O[N+](=O)[O-] ⇌ O=[N+]([O-])c1ccoc1PCF + water, O                                              nitration of the aromatic ring with nitric acid     -28.3
FCPc1ccco1 + chlorine, ClCl ⇌ FC(Cl)Pc1ccco1 + hydrogen chloride, Cl                                                     chlorination of a saturated carbon                  -29.8
FCPc1ccco1 + nitric acid, O[N+](=O)[O-] ⇌ O=[N+]([O-])c1ccc(PCF)o1 + water, O                                            nitration of the aromatic ring with nitric acid     -24.7
NC(=O)C1CC=CC(=O)C1 + bromine, BrBr ⇌ NC(=O)C1CC(=O)C(Br)C(Br)C1                                                         addition of bromine to the C=C bond                 -24.3
NC(=O)C1CC=CC(=O)C1 + methylamine, CN ⇌ CN=C1C=CCC(C(N)=O)C1 + water, O                                                  imine formation with methylamine                    -1.3
NC(=O)C1CC=CC(=O)C1 + hydrogen cyanide, C#N ⇌ N#CC1(O)C=CCC(C(N)=O)C1                                                    addition of hydrogen cyanide to the carbonyl group  -7.4
NC(=O)C1CC=CC(=O)C1 + water, O ⇌ NC(=O)C1CC=CC(O)(O)C1                                                                   hydration of the carbonyl group                     -2.5
CN(C)C=CCN(C)C + chlorine, ClCl ⇌ CN(C)C=CCN(C)CCl + hydrogen chloride, Cl                                               chlorination of a saturated carbon                  -35.9
CN(C)C=CCN(C)C + hydrogen chloride, Cl ⇌ CN(C)CC(Cl)CN(C)C                                                               addition of hydrogen chloride to the C=C bond       -8.8
CN(C)C=CCN(C)C + bromine, BrBr ⇌ CN(C)CC(Br)C(Br)N(C)C                                                                   addition of bromine to the C=C bond                 -28.3
CN(C)C=CCN(C)C + water, O ⇌ CN(C)CCC(O)N(C)C                                                                             addition of water to the C=C bond                   -11.9
C=CC1CC1NC(C)=O + hydrogen chloride, Cl ⇌ CC(=O)NC1CC1CCCl                                                               addition of hydrogen chloride to the C=C bond       -15.8
C=CC1CC1NC(C)=O + hydrogen, [H][H] ⇌ C=CCCCNC(C)=O                                                                       opening of the three-membered ring with hydrogen    -35.5
C=CC1CC1NC(C)=O + 1,3-butadiene, C=CC=C ⇌ CC(=O)NC1CC1C1CC=CCC1                                                          Diels-Alder reaction with 1,3-butadiene             -40.5
C=CC1CC1NC(C)=O + chlorine, ClCl ⇌ C=CC1CC1(Cl)NC(C)=O + hydrogen chloride, Cl                                           chlorination of a saturated carbon                  -30.2
C=CC1CCC([N+](=O)[O-])C1 + 1,3-butadiene, C=CC=C ⇌ O=[N+]([O-])C1CCC(C2CC=CCC2)C1                                        Diels-Alder reaction with 1,3-butadiene             -39.5
C=CC1CCC([N+](=O)[O-])C1 + hydrogen chloride, Cl ⇌ CC(Cl)C1CCC([N+](=O)[O-])C1                                           addition of hydrogen chloride to the C=C bond       -18.5
C=CC1CCC([N+](=O)[O-])C1 + hydrogen chloride, Cl ⇌ O=[N+]([O-])C1CCC(CCCl)C1                                             addition of hydrogen chloride to the C=C bond       -14.8
C=CC1CCC([N+](=O)[O-])C1 + bromine, BrBr ⇌ O=[N+]([O-])C1CCC(C(Br)CBr)C1                                                 addition of bromine to the C=C bond                 -29.3
C=CN1CCOC(c2ccccc2)C1 + bromine, BrBr ⇌ BrCC(Br)N1CCOC(c2ccccc2)C1                                                       addition of bromine to the C=C bond                 -27.7
C=CN1CCOC(c2ccccc2)C1 + chlorine, ClCl ⇌ C=CN1CCOC(c2ccccc2)C1Cl + hydrogen chloride, Cl                                 chlorination of a saturated carbon                  -32.4
C=CN1CCOC(c2ccccc2)C1 + hydrogen chloride, Cl ⇌ CC(Cl)N1CCOC(c2ccccc2)C1                                                 addition of hydrogen chloride to the C=C bond       -14.4
C=CN1CCOC(c2ccccc2)C1 + 1,3-butadiene, C=CC=C ⇌ C1=CCC(N2CCOC(c3ccccc3)C2)CC1                                            Diels-Alder reaction with 1,3-butadiene             -34.1
CC(C)(C)c1cncs1 + chlorine, ClCl ⇌ CC(C)(C)c1cnc(Cl)s1 + hydrogen chloride, Cl                                           chlorination of the aromatic ring                   -27.2
CC(C)(C)c1cncs1 + chlorine, ClCl ⇌ CC(C)(CCl)c1cncs1 + hydrogen chloride, Cl                                             chlorination of a saturated carbon                  -28.1
CC(C)(C)c1cncs1 + chlorine, ClCl ⇌ CC(C)(C)c1scnc1Cl + hydrogen chloride, Cl                                             chlorination of the aromatic ring                   -27.0
CC(C)(C)c1cncs1 + methane, C ⇌ ethane, CC + CC(C)c1cncs1                                                                 exchange of groups with methane                     4.8
C#Cc1ccnc(C(C)=O)c1 + hydrogen, [H][H] ⇌ C=Cc1ccnc(C(C)=O)c1                                                             hydrogenation of the C#C bond to C=C                -42.2
C#Cc1ccnc(C(C)=O)c1 + methanol, CO ⇌ C#Cc1ccnc(C(C)(O)OC)c1                                                              addition of methanol to the carbonyl group          -9.4
C#Cc1ccnc(C(C)=O)c1 + nitric acid, O[N+](=O)[O-] ⇌ C#Cc1cc(C(C)=O)ncc1[N+](=O)[O-] + water, O                            nitration of the aromatic ring with nitric acid     -22.8
C#Cc1ccnc(C(C)=O)c1 + chlorine, ClCl ⇌ C#Cc1ccnc(C(=O)CCl)c1 + hydrogen chloride, Cl                                     chlorination of a saturated carbon                  -24.2
COc1ccc(CN=C=O)cc1 + chlorine, ClCl ⇌ COc1ccc(CN=C=O)c(Cl)c1 + hydrogen chloride, Cl                                     chlorination of the aromatic ring                   -29.6
COc1ccc(CN=C=O)cc1 + chlorine, ClCl ⇌ COc1ccc(CN=C=O)cc1Cl + hydrogen chloride, Cl                                       chlorination of the aromatic ring                   -27.3
COc1ccc(CN=C=O)cc1 + nitric acid, O[N+](=O)[O-] ⇌ COc1ccc(CN=C=O)cc1[N+](=O)[O-] + water, O                              nitration of the aromatic ring with nitric acid     -24.0
COc1ccc(CN=C=O)cc1 + nitric acid, O[N+](=O)[O-] ⇌ COc1ccc(CN=C=O)c([N+](=O)[O-])c1 + water, O                            nitration of the aromatic ring with nitric acid     -28.3